Proton affinities (computed, gas phase, 298.15 K, ±0.5 kcal/mol):

**COC=CCO**

ion formed: atom, proton affinity (kcal/mol)
- C[OH+]C=CCO: O, 200.9
- COC=CC[OH2+]: O, 198.9

**CC(C)(CCN)C(=O)O**

- CC(C)(CC[NH3+])C(=O)O: N, 230.5

**OCC1CCNCC1**

- OCC1CC[NH2+]CC1: N, 232.1